## Isomers, computed (gas phase, 298.15 K)

### C11H22N4O2S2 (±0.3 kcal/mol)

isomer: ΔH relative to the lowest isomer listed (kcal/mol)
- CS(=O)(=O)[C@H]1CCC[C@]23S[C@@H](NN)C[C@H]2NCN[C@H]13: 1.0
- CS(=O)(=O)[C@H]1CCC[C@]23S[C@H](NN)C[C@@H]2NCN[C@@H]13: 19.6
- CS(=O)(=O)[C@H]1CCC[C@@]23S[C@H](NN)C[C@@H]2NCN[C@@H]13: 0.0
- CS(=O)(=O)[C@H]1CCC[C@@]23S[C@@H](NN)C[C@H]2NCN[C@H]13: 14.2

### C8H15OP (±0.2 kcal/mol)

- CC(=O)C/C=C(\C)P(C)C: 0.2
- CC(=O)C/C=C(/C)P(C)C: 0.0

### C9H17NO (±0.5 kcal/mol)

- C=CCCNC(=O)CC(C)C: 2.0
- CCCNC(=O)CC1CCC1: 8.5
- C=CCC(=O)NCC(C)(C)C: 0.0
- C=CCNC(=O)CC(C)(C)C: 2.0

### C11H17N7O3S (±0.3 kcal/mol)

- O=C(Nc1cn(/C=N/O)cn1)N[C@H]1NCO[C@@H]2CSCN[C@H]12: 6.9
- O=C(Nc1cn(/C=N\O)cn1)N[C@H]1NCO[C@H]2CSCN[C@H]12: 0.0
- O=C(Nc1cn(/C=N/O)cn1)N[C@H]1NCO[C@H]2CSCN[C@H]12: 3.7
- O=C(Nc1cn(/C=N/O)cn1)N[C@H]1NCO[C@@H]2CSCN[C@@H]12: 6.8